Calculated reaction thermochemistry (gas phase, 298.15 K, ±0.7 kcal/mol):

reaction                                                                                                        ΔH (kcal/mol)
CCCCC1CC1c1ccncc1 → c1cc(C2CC2C2CCC2)ccn1 + hydrogen ([H][H])                                                   33.3
Clc1cnccc1C1CC1C1CCC1 + hydrogen chloride (Cl) → c1cc(C2CC2C2CCC2)ccn1 + chlorine (ClCl)                        28.6
CC(Cc1ccncc1)C1CCC1 → c1cc(C2CC2C2CCC2)ccn1 + hydrogen ([H][H])                                                 35.3
Clc1cc(C2CC2C2CCC2)ccn1 + hydrogen chloride (Cl) → c1cc(C2CC2C2CCC2)ccn1 + chlorine (ClCl)                      31.2
CCC(C)C1CC1c1ccncc1 → c1cc(C2CC2C2CCC2)ccn1 + hydrogen ([H][H])                                                 35.8
O=[N+]([O-])c1cnccc1C1CC1C1CCC1 + water (O) → c1cc(C2CC2C2CCC2)ccn1 + nitric acid (O[N+](=O)[O-])               26.5
c1cc(CCCC2CCC2)ccn1 → c1cc(C2CC2C2CCC2)ccn1 + hydrogen ([H][H])                                                 33.0
ClC1C(c2ccncc2)C1C1CCC1 + hydrogen chloride (Cl) → c1cc(C2CC2C2CCC2)ccn1 + chlorine (ClCl)                      26.8
O=[N+]([O-])c1coc(C2CC2)c1 + water (O) → 2-cyclopropylfuran (c1coc(C2CC2)c1) + nitric acid (O[N+](=O)[O-])      28.5
2-isopropylfuran (CC(C)c1ccco1) → 2-cyclopropylfuran (c1coc(C2CC2)c1) + hydrogen ([H][H])                       37.5
ClC1CC1c1ccco1 + hydrogen chloride (Cl) → 2-cyclopropylfuran (c1coc(C2CC2)c1) + chlorine (ClCl)                 28.5
ClC1(c2ccco2)CC1 + hydrogen chloride (Cl) → 2-cyclopropylfuran (c1coc(C2CC2)c1) + chlorine (ClCl)               27.7
CCCc1ccco1 → 2-cyclopropylfuran (c1coc(C2CC2)c1) + hydrogen ([H][H])                                            36.4
O=[N+]([O-])c1ccoc1C1CC1 + water (O) → 2-cyclopropylfuran (c1coc(C2CC2)c1) + nitric acid (O[N+](=O)[O-])        29.6
Clc1ccc(C2CC2)o1 + hydrogen chloride (Cl) → 2-cyclopropylfuran (c1coc(C2CC2)c1) + chlorine (ClCl)               26.8
Clc1ccoc1C1CC1 + hydrogen chloride (Cl) → 2-cyclopropylfuran (c1coc(C2CC2)c1) + chlorine (ClCl)                 26.0
Clc1ccc(C2CC2c2ccncc2)o1 + hydrogen chloride (Cl) → c1coc(C2CC2c2ccncc2)c1 + chlorine (ClCl)                    26.5
O=[N+]([O-])c1cc(C2CC2c2ccco2)ccn1 + water (O) → c1coc(C2CC2c2ccncc2)c1 + nitric acid (O[N+](=O)[O-])           29.9
c1coc(CCCc2ccncc2)c1 → c1coc(C2CC2c2ccncc2)c1 + hydrogen ([H][H])                                               35.2
ClC1C(c2ccncc2)C1c1ccco1 + hydrogen chloride (Cl) → c1coc(C2CC2c2ccncc2)c1 + chlorine (ClCl)                    26.9
CC(Cc1ccco1)c1ccncc1 → c1coc(C2CC2c2ccncc2)c1 + hydrogen ([H][H])                                               35.8
Clc1cc(C2CC2c2ccco2)ccn1 + hydrogen chloride (Cl) → c1coc(C2CC2c2ccncc2)c1 + chlorine (ClCl)                    32.2
O=[N+]([O-])c1cnccc1C1CC1c1ccco1 + water (O) → c1coc(C2CC2c2ccncc2)c1 + nitric acid (O[N+](=O)[O-])             27.8
ClC1(c2ccco2)CC1c1ccncc1 + hydrogen chloride (Cl) → c1coc(C2CC2c2ccncc2)c1 + chlorine (ClCl)                    26.4
O=[N+]([O-])c1ccsc1C1CC1 + water (O) → 2-cyclopropylthiophene (c1csc(C2CC2)c1) + nitric acid (O[N+](=O)[O-])    29.3
O=[N+]([O-])c1csc(C2CC2)c1 + water (O) → 2-cyclopropylthiophene (c1csc(C2CC2)c1) + nitric acid (O[N+](=O)[O-])  29.7
2-isopropylthiophene (CC(C)c1cccs1) → 2-cyclopropylthiophene (c1csc(C2CC2)c1) + hydrogen ([H][H])               37.6
Clc1ccsc1C1CC1 + hydrogen chloride (Cl) → 2-cyclopropylthiophene (c1csc(C2CC2)c1) + chlorine (ClCl)             28.5
CCCc1cccs1 → 2-cyclopropylthiophene (c1csc(C2CC2)c1) + hydrogen ([H][H])                                        36.4
Clc1ccc(C2CC2)s1 + hydrogen chloride (Cl) → 2-cyclopropylthiophene (c1csc(C2CC2)c1) + chlorine (ClCl)           25.6
ClC1(c2cccs2)CC1 + hydrogen chloride (Cl) → 2-cyclopropylthiophene (c1csc(C2CC2)c1) + chlorine (ClCl)           28.4
ClC1CC1c1cccs1 + hydrogen chloride (Cl) → 2-cyclopropylthiophene (c1csc(C2CC2)c1) + chlorine (ClCl)             27.8
C#CC1CC=CCC1 + hydrogen bromide (Br) → C#CC1CCC(Br)CC1                                                          -18.3
C#CC1CCC(N)CC1 + hydrogen bromide (Br) → C#CC1CCC(Br)CC1 + ammonia (N)                                          -5.4
C#CC1CCC(Cl)CC1 + hydrogen bromide (Br) → C#CC1CCC(Br)CC1 + hydrogen chloride (Cl)                              -1.9
C#CC1(Cl)CCC(Br)CC1 + hydrogen chloride (Cl) → C#CC1CCC(Br)CC1 + chlorine (ClCl)                                29.4
acetylene (C#C) + CC1CCC(Br)CC1 → C#CC1CCC(Br)CC1 + methane (C)                                                 -6.5
C=CC1CCC(Br)CC1 → C#CC1CCC(Br)CC1 + hydrogen ([H][H])                                                           40.1
C#CC1CCC(Br)CC1Cl + hydrogen chloride (Cl) → C#CC1CCC(Br)CC1 + chlorine (ClCl)                                  29.5
C#CC1CCC(C(C)(O)C#N)CC1 → C#CC1CCC(C(C)=O)CC1 + hydrogen cyanide (C#N)                                          10.5
C=CC1CCC(C(C)=O)CC1 → C#CC1CCC(C(C)=O)CC1 + hydrogen ([H][H])                                                   40.1
C#CC1(Cl)CCC(C(C)=O)CC1 + hydrogen chloride (Cl) → C#CC1CCC(C(C)=O)CC1 + chlorine (ClCl)                        29.3
C#CC1CCC(Cl)(C(C)=O)CC1 + hydrogen chloride (Cl) → C#CC1CCC(C(C)=O)CC1 + chlorine (ClCl)                        31.3
C#CC1CCC(C(C)=NO)CC1 + water (O) → C#CC1CCC(C(C)=O)CC1 + hydroxylamine (NO)                                     11.1
C#CC1CCC(C(C)(O)OC)CC1 → C#CC1CCC(C(C)=O)CC1 + methanol (CO)                                                    8.5
C#CC1CCC(C(C)=NC)CC1 + water (O) → C#CC1CCC(C(C)=O)CC1 + methylamine (CN)                                       0.4
C#CC1CCC(C(N)Cl)CC1 + hydrogen chloride (Cl) → C#CC1CCC(CN)CC1 + chlorine (ClCl)                                36.1
C=CC1CCC(CN)CC1 → C#CC1CCC(CN)CC1 + hydrogen ([H][H])                                                           40.0
acetylene (C#C) + CC1CCC(CN)CC1 → C#CC1CCC(CN)CC1 + methane (C)                                                 -6.7
C#CC1CCC(CN)CC1Cl + hydrogen chloride (Cl) → C#CC1CCC(CN)CC1 + chlorine (ClCl)                                  31.2
C#CC1CCC(C)CC1 + methylamine (CN) → C#CC1CCC(CN)CC1 + methane (C)                                               -4.1
C#CC1CCC(Cc2ccccc2Cl)CC1 + hydrogen chloride (Cl) → C#CC1CCC(Cc2ccccc2)CC1 + chlorine (ClCl)                    30.2
C#CC1CCC(Cc2ccccc2)CC1Cl + hydrogen chloride (Cl) → C#CC1CCC(Cc2ccccc2)CC1 + chlorine (ClCl)                    30.7
C#CC1CCC(Cc2cccc(Cl)c2)CC1 + hydrogen chloride (Cl) → C#CC1CCC(Cc2ccccc2)CC1 + chlorine (ClCl)                  29.7
C=CC1CCC(Cc2ccccc2)CC1 → C#CC1CCC(Cc2ccccc2)CC1 + hydrogen ([H][H])                                             40.0
C#CC1CCC(C)CC1 + toluene (Cc1ccccc1) → C#CC1CCC(Cc2ccccc2)CC1 + methane (C)                                     -3.2
C#CC1CCC(Cc2ccccc2[N+](=O)[O-])CC1 + water (O) → C#CC1CCC(Cc2ccccc2)CC1 + nitric acid (O[N+](=O)[O-])           28.5
C#CC1CCC(Cc2ccccc2)C(Cl)C1 + hydrogen chloride (Cl) → C#CC1CCC(Cc2ccccc2)CC1 + chlorine (ClCl)                  31.8
C#CC1CCC(Cc2ccc([N+](=O)[O-])cc2)CC1 + water (O) → C#CC1CCC(Cc2ccccc2)CC1 + nitric acid (O[N+](=O)[O-])         31.1